Conformers (calculated, gas phase, atoms numbered as in the SMILES, hydrogens last, machine-learned potential, ±0.004 eV)

C#CC/C=C/CC1CCC1:

conformer	shape	energy above the lowest (eV)
1	C2-C3-C4-C5 0°; C4-C5-C6-C7 -116°; C5-C6-C7-C8 173°	0.000
2	C2-C3-C4-C5 -1°; C4-C5-C6-C7 -118°; C5-C6-C7-C8 -170°	0.007
3	C2-C3-C4-C5 -122°; C4-C5-C6-C7 117°; C5-C6-C7-C8 -68°	0.022
4	C2-C3-C4-C5 -2°; C4-C5-C6-C7 -4°; C5-C6-C7-C8 -175°	0.024
5	C2-C3-C4-C5 -121°; C4-C5-C6-C7 -117°; C5-C6-C7-C8 -65°	0.027

C#CC/C=C\CC=C:

conformer	shape	energy above the lowest (eV)
1	C2-C3-C4-C5 -112°; C4-C5-C6-C7 -106°; C5-C6-C7-C8 11°	0.000
2	C2-C3-C4-C5 -125°; C4-C5-C6-C7 105°; C5-C6-C7-C8 -11°	0.002
3	C2-C3-C4-C5 117°; C4-C5-C6-C7 -112°; C5-C6-C7-C8 -116°	0.004
4	C2-C3-C4-C5 -119°; C4-C5-C6-C7 -115°; C5-C6-C7-C8 -119°	0.007
5	C2-C3-C4-C5 -121°; C4-C5-C6-C7 -106°; C5-C6-C7-C8 123°	0.019

C#CC/C=C\CCN:

conformer	shape	energy above the lowest (eV)
1	C2-C3-C4-C5 -106°; C4-C5-C6-C7 102°; C5-C6-C7-N8 -64°; C6-C7-N8-H18 -62°	0.000
2	C2-C3-C4-C5 -123°; C4-C5-C6-C7 -106°; C5-C6-C7-N8 65°; C6-C7-N8-H18 -55°	0.034
3	C2-C3-C4-C5 -117°; C4-C5-C6-C7 108°; C5-C6-C7-N8 175°; C6-C7-N8-H18 66°	0.062
4	C2-C3-C4-C5 117°; C4-C5-C6-C7 -113°; C5-C6-C7-N8 -178°; C6-C7-N8-H18 -60°	0.063
5	C2-C3-C4-C5 110°; C4-C5-C6-C7 -107°; C5-C6-C7-N8 -176°; C6-C7-N8-H18 177°	0.063

C#CC/C=C\Cc1ccc(C(F)(F)F)cc1:

conformer	shape	energy above the lowest (eV)
1	C2-C3-C4-C5 -108°; C4-C5-C6-C7 109°; C5-C6-C7-C8 121°; C9-C10-C11-F12 -133°	0.000
2	C2-C3-C4-C5 111°; C4-C5-C6-C7 -106°; C5-C6-C7-C8 55°; C9-C10-C11-F12 -85°	0.000
3	C2-C3-C4-C5 -122°; C4-C5-C6-C7 -111°; C5-C6-C7-C8 -128°; C9-C10-C11-F12 164°	0.031
4	C2-C3-C4-C5 123°; C4-C5-C6-C7 116°; C5-C6-C7-C8 -62°; C9-C10-C11-F12 149°	0.032

C#CC/C=C/Cc1ccc(Cl)cc1:

conformer	shape	energy above the lowest (eV)
1	C2-C3-C4-C5 0°; C4-C5-C6-C7 0°; C5-C6-C7-C8 -89°	0.000
2	C2-C3-C4-C5 1°; C4-C5-C6-C7 -119°; C5-C6-C7-C8 -101°	0.017
3	C2-C3-C4-C5 -121°; C4-C5-C6-C7 -118°; C5-C6-C7-C8 -129°	0.023
4	C2-C3-C4-C5 -124°; C4-C5-C6-C7 -119°; C5-C6-C7-C8 43°	0.025
5	C2-C3-C4-C5 -121°; C4-C5-C6-C7 2°; C5-C6-C7-C8 -87°	0.029

C#CC/C=C\Cc1ccc(Cl)cc1:

conformer	shape	energy above the lowest (eV)
1	C2-C3-C4-C5 111°; C4-C5-C6-C7 -107°; C5-C6-C7-C8 -122°	0.000
2	C2-C3-C4-C5 103°; C4-C5-C6-C7 -111°; C5-C6-C7-C8 -117°	0.002
3	C2-C3-C4-C5 -121°; C4-C5-C6-C7 -109°; C5-C6-C7-C8 54°	0.028
4	C2-C3-C4-C5 -84°; C4-C5-C6-C7 -124°; C5-C6-C7-C8 -92°	0.056